Calculated geometry and vibrations (gas phase, Å, at the energy minimum)

CC(C)c1ccc(OC(F)(F)F)cc1, C10H11F3O:

25
CC(C)c1ccc(OC(F)(F)F)cc1 C10H11F3O
C 1.0940 -2.7123 -0.5164
H -2.0612 -1.1157 0.6056
C 0.5195 1.6554 -0.1388
H 1.0386 -1.6426 2.7839
H 1.9835 -2.1684 -0.8366
O -1.2729 3.2384 -0.3928
H 2.0016 0.1523 0.1669
H 1.2257 2.4462 -0.3437
F -1.8953 4.8217 -1.7143
H 2.3844 -1.5661 1.6478
C -1.7768 0.9453 0.1055
F -2.4042 2.8022 -2.2631
C 1.4656 -2.0999 1.8925
F -0.3738 3.4706 -2.4193
C -0.8390 1.9251 -0.1617
H 1.3863 -3.7405 -0.3030
H -0.4026 -2.6324 1.0067
H -2.8282 1.1899 0.0882
C 0.0230 -0.6529 0.4220
H 1.7345 -3.1295 2.1274
C 0.9412 0.3642 0.1505
C -1.4808 3.5686 -1.6806
C -1.3348 -0.3418 0.3950
H 0.3878 -2.7181 -1.3454
C 0.4841 -2.0600 0.7237

Harmonic vibrations (cm^-1): 21, 34, 58, 66, 128, 189, 228, 245, 262, 277, 338, 361, 412, 422, 468, 486, 525, 561, 600, 622, 660, 681, 731, 765, 829, 838, 870, 914, 932, 937, 964, 974, 982, 1038, 1075, 1118, 1141, 1177, 1186, 1208, 1240, 1251, 1264, 1306, 1309, 1325, 1351, 1378, 1403, 1422, 1452, 1492, 1498, 1510, 1514, 1550, 1637, 1657, 3032, 3035, 3037, 3106, 3112, 3117, 3119, 3179, 3186, 3215, 3216
Zero-point energy: 121.9 kcal/mol
Entropy at 298.15 K (vibrations below 60 cm^-1 counted as 60): 477.7 J/(mol K)
Rotational constants (GHz): 1.950, 0.302, 0.297

CC(C)c1ccc([Si](C)(C)C)cc1, C12H20Si:

33
CC(C)c1ccc([Si](C)(C)C)cc1 C12H20Si
H 4.8631 0.8807 -1.7642
H 3.3882 -1.8528 -1.6882
H -1.2942 0.0131 3.6086
H -3.9661 0.7407 -0.4028
C 1.4540 -0.5976 0.0235
H 3.7237 1.7899 -0.7625
C -3.0166 -1.7602 1.4929
H -3.4244 2.1217 0.5542
C 0.4121 0.8869 -1.5342
Si -2.4244 0.0102 1.4023
C -3.7354 1.0776 0.6087
H -2.9534 0.5905 3.7549
H -2.2609 -2.4036 1.9460
C 2.8101 0.2193 -1.9550
H -1.6984 1.6536 3.1105
H 0.4552 1.4887 -2.4338
C 0.2812 -0.6378 0.7648
H -3.9251 -1.8402 2.0922
H 2.6224 0.8825 -2.8032
H 4.0627 -1.0994 -3.1322
H 2.3598 -1.5763 -3.0928
C -0.8591 0.0828 0.3791
C 3.9685 0.8005 -1.1463
C -2.0600 0.6249 3.1291
H -1.6169 1.4182 -1.1292
C 1.5382 0.1691 -1.1420
H -4.6582 1.0365 1.1898
H 2.3124 -1.1676 0.3565
H -3.2315 -2.1513 0.4978
H 4.2054 0.1593 -0.2967
H 0.2563 -1.2446 1.6633
C -0.7638 0.8446 -0.7885
C 3.1747 -1.1596 -2.5027

Harmonic vibrations (cm^-1): 16, 38, 56, 95, 123, 156, 171, 181, 183, 184, 192, 214, 230, 250, 263, 283, 316, 379, 383, 402, 491, 556, 600, 645, 652, 675, 701, 702, 739, 769, 777, 777, 837, 860, 863, 864, 873, 914, 932, 970, 974, 989, 1039, 1071, 1122, 1140, 1142, 1180, 1212, 1247, 1285, 1287, 1291, 1295, 1329, 1351, 1379, 1402, 1418, 1431, 1458, 1459, 1461, 1470, 1471, 1478, 1492, 1497, 1509, 1513, 1540, 1598, 1649, 3026, 3026, 3027, 3032, 3033, 3034, 3104, 3107, 3108, 3110, 3110, 3112, 3113, 3114, 3116, 3118, 3147, 3159, 3173, 3177
Zero-point energy: 179.3 kcal/mol
Entropy at 298.15 K (vibrations below 60 cm^-1 counted as 60): 533.3 J/(mol K)
Rotational constants (GHz): 1.627, 0.311, 0.302

CCc1ccc(-c2ccncc2)cc1, C13H13N:

27
CCc1ccc(-c2ccncc2)cc1 C13H13N
H -3.0005 -0.5790 2.8466
H 1.2982 -1.5263 -4.9380
H 2.5432 1.3412 -1.2081
C -1.3543 -0.0298 4.1226
C 2.9746 0.6097 -3.1750
C 0.2081 0.0064 -0.6871
C -2.2224 0.1846 2.8834
H -0.9071 2.2156 1.6390
C 1.5483 -0.8985 -4.0925
H -0.8577 -0.9985 4.0783
H -0.2977 -2.0807 -0.7069
H 0.4958 2.1118 -0.3764
C 1.0517 -0.0569 -1.8971
C -0.7695 1.2691 1.1313
C -1.4097 0.1306 1.6202
H -1.9524 0.0082 5.0320
H -1.7135 -1.9675 1.2986
C 2.2160 0.7020 -2.0159
C -0.4351 -1.1339 -0.2022
C 0.7228 -0.8772 -2.9763
H -0.1778 -1.4747 -2.9621
H -2.7256 1.1503 2.9517
H -0.5826 0.7365 4.1878
H 3.8832 1.1894 -3.2755
C -1.2286 -1.0702 0.9354
N 2.6632 -0.1731 -4.2114
C 0.0293 1.2105 -0.0025

Harmonic vibrations (cm^-1): 28, 54, 67, 105, 144, 218, 244, 289, 328, 373, 387, 414, 444, 524, 560, 588, 648, 678, 712, 747, 761, 792, 809, 826, 853, 864, 885, 970, 981, 985, 987, 1003, 1009, 1033, 1055, 1070, 1092, 1092, 1108, 1136, 1204, 1238, 1244, 1248, 1272, 1312, 1322, 1352, 1359, 1360, 1412, 1434, 1452, 1495, 1504, 1514, 1525, 1560, 1591, 1622, 1646, 1664, 3038, 3043, 3084, 3119, 3120, 3169, 3170, 3172, 3173, 3189, 3191, 3198, 3200
Zero-point energy: 141.6 kcal/mol
Entropy at 298.15 K (vibrations below 60 cm^-1 counted as 60): 453.5 J/(mol K)
Rotational constants (GHz): 2.527, 0.306, 0.285

CCc1ccc(CC#N)cc1, C10H11N:

22
CCc1ccc(CC#N)cc1 C10H11N
C 0.4402 1.0290 -0.2771
H 0.8306 1.0605 1.8281
H 0.9823 2.7511 -1.4111
C 1.3930 2.1454 -0.6022
H 1.4931 2.7990 0.2649
C -0.5537 -0.4955 1.3273
C -2.2572 -2.6952 1.9792
H 2.6886 0.9684 -1.8791
H -1.8829 -3.1631 -0.0065
H 3.2042 1.0290 -0.1978
H -1.6622 -1.1676 -1.7949
C -0.2751 0.3833 -1.2877
C -1.2607 -1.1317 0.3151
H -0.6572 -0.8297 2.3507
H -0.1747 0.7219 -2.3113
C -2.1942 -2.2950 0.5757
C 2.7677 1.6151 -1.0058
H -3.2056 -2.0446 0.2531
N -2.2979 -3.0023 3.0927
C -1.1141 -0.6819 -0.9972
C 0.2872 0.5735 1.0286
H 3.4489 2.4305 -1.2448

Harmonic vibrations (cm^-1): 9, 32, 91, 118, 204, 217, 289, 339, 364, 380, 412, 421, 531, 584, 648, 725, 744, 792, 824, 834, 855, 943, 959, 979, 986, 988, 1041, 1071, 1093, 1138, 1206, 1210, 1240, 1243, 1274, 1307, 1350, 1360, 1363, 1413, 1454, 1474, 1496, 1504, 1514, 1556, 1626, 1667, 2302, 3038, 3047, 3055, 3087, 3094, 3120, 3120, 3164, 3174, 3180, 3194
Zero-point energy: 115.0 kcal/mol
Entropy at 298.15 K (vibrations below 60 cm^-1 counted as 60): 424.7 J/(mol K)
Rotational constants (GHz): 3.169, 0.536, 0.481

CCc1ccc([S@](C)=O)cc1, C9H12OS:

23
CCc1ccc([S@](C)=O)cc1 C9H12OS
C -1.1031 -0.1663 -0.9426
C 3.0046 -2.0071 -0.3892
C -3.2954 2.0876 0.0793
C 2.6614 -0.5294 -0.5719
H -1.8574 -0.2711 -1.7128
H 2.8185 -2.3190 0.6379
H -3.0992 2.0395 -0.9902
H 3.2973 0.0767 0.0749
O -3.2519 0.6026 2.2502
C 1.2184 -0.2509 -0.2543
S -3.1847 0.4330 0.7804
C -1.4661 0.1690 0.3575
H 2.8721 -0.2285 -1.5991
H -2.5652 2.7169 0.5837
H 0.5287 -0.6212 -2.2535
H 1.5757 0.1559 1.8198
C 0.2377 -0.3674 -1.2420
H -0.8372 0.5171 2.3639
H 4.0512 -2.1985 -0.6214
C 0.8247 0.0683 1.0448
H -4.3058 2.4436 0.2657
C -0.5142 0.2766 1.3598
H 2.3900 -2.6272 -1.0409

Harmonic vibrations (cm^-1): 28, 53, 69, 146, 160, 225, 235, 267, 290, 351, 364, 404, 409, 483, 543, 627, 642, 692, 739, 793, 797, 839, 864, 951, 967, 975, 985, 997, 1036, 1068, 1092, 1097, 1124, 1130, 1194, 1234, 1273, 1322, 1328, 1345, 1360, 1413, 1435, 1452, 1469, 1496, 1504, 1514, 1532, 1619, 1647, 3038, 3043, 3045, 3086, 3120, 3120, 3153, 3157, 3165, 3172, 3181, 3198
Zero-point energy: 118.7 kcal/mol
Entropy at 298.15 K (vibrations below 60 cm^-1 counted as 60): 443.5 J/(mol K)
Rotational constants (GHz): 2.754, 0.467, 0.436

CN(C)c1ccc(S)cc1, C8H11NS:

21
CN(C)c1ccc(S)cc1 C8H11NS
H -2.2857 2.2793 0.2685
H -0.7782 -3.4223 0.3215
H -1.5847 -2.2570 -0.7447
H 2.2411 -1.8254 0.2625
H 2.1146 0.1536 -0.3678
C 1.0206 1.9734 -0.3197
C 1.3593 -2.2095 -0.2463
C -1.2076 0.4332 0.2589
C 1.1444 0.5963 -0.2096
C -1.0469 -2.3766 0.2033
N 0.1601 -1.5782 0.2636
H 1.3033 -3.2753 -0.0452
C 0.0339 -0.2073 0.1020
H -1.7219 -2.1164 1.0166
H -2.0965 -0.1384 0.4719
H 1.8900 2.5689 -0.5605
C -1.3193 1.8108 0.1454
H 1.4896 -2.0612 -1.3246
H -0.1406 4.6906 0.9568
S -0.3679 4.3599 -0.3208
C -0.2074 2.6017 -0.1317

Harmonic vibrations (cm^-1): 69, 79, 98, 163, 174, 205, 232, 317, 332, 347, 426, 479, 482, 522, 628, 645, 715, 781, 817, 823, 931, 969, 971, 975, 1024, 1086, 1133, 1134, 1142, 1158, 1198, 1218, 1264, 1319, 1351, 1382, 1440, 1457, 1486, 1497, 1503, 1518, 1536, 1549, 1602, 1650, 2681, 2986, 2992, 3088, 3092, 3136, 3145, 3193, 3194, 3225, 3226
Zero-point energy: 108.3 kcal/mol
Entropy at 298.15 K (vibrations below 60 cm^-1 counted as 60): 422.8 J/(mol K)
Rotational constants (GHz): 3.477, 0.564, 0.491